Calculated conformers (gas phase, atoms numbered as in the SMILES, hydrogens last, from a machine-learned potential, ±0.1 kcal/mol):

**CN(C)[C@@H]1CC[C@@H](S(N)(=O)=O)[C@H]2CCCC[C@@H]21**

conformer: shape, relative energy (kcal/mol)
- 1: C1-N2-C4-C5 164°; C6-C7-S8-N9 -154°; C7-S8-N9-H30 121°; N2 on C4 axial; S8 on C7 axial; C13 on C12 equatorial; C16 on C17 equatorial; C7 on C12 equatorial; C4 on C17 equatorial, 0.00
- 2: C1-N2-C4-C5 165°; C6-C7-S8-N9 -46°; C7-S8-N9-H30 110°; N2 on C4 axial; S8 on C7 axial; C13 on C12 equatorial; C16 on C17 equatorial; C7 on C12 equatorial; C4 on C17 equatorial, 0.15
- 3: C1-N2-C4-C5 -140°; C6-C7-S8-N9 -154°; C7-S8-N9-H30 -114°; N2 on C4 axial; S8 on C7 axial; C13 on C12 equatorial; C16 on C17 equatorial; C7 on C12 equatorial; C4 on C17 equatorial, 0.63
- 4: C1-N2-C4-C5 61°; C6-C7-S8-N9 -63°; C7-S8-N9-H30 -115°, 0.88
- 5: C1-N2-C4-C5 53°; C6-C7-S8-N9 -49°; C7-S8-N9-H30 -125°, 1.14

**CN(C)[C@@H]1CC[C@H](S(N)(=O)=O)[C@@H]2CCCC[C@@H]21**

- 1: C1-N2-C4-C5 -58°; C6-C7-S8-N9 69°; C7-S8-N9-H30 111°, 0.00
- 2: C1-N2-C4-C5 -178°; C6-C7-S8-N9 177°; C7-S8-N9-H30 119°, 0.28
- 3: C1-N2-C4-C5 -57°; C6-C7-S8-N9 -52°; C7-S8-N9-H30 126°, 0.63
- 4: C1-N2-C4-C5 -58°; C6-C7-S8-N9 -176°; C7-S8-N9-H30 117°, 0.94

**CN(C)[C@@H]1CC[C@H](S(N)(=O)=O)[C@H]2CCCC[C@@H]21**

- 1: C1-N2-C4-C5 -74°; C6-C7-S8-N9 49°; C7-S8-N9-H30 -107°; N2 on C4 axial; S8 on C7 equatorial; C13 on C12 equatorial; C16 on C17 equatorial; C7 on C12 equatorial; C4 on C17 equatorial, 0.00
- 2: C1-N2-C4-C5 -75°; C6-C7-S8-N9 -75°; C7-S8-N9-H30 -113°; N2 on C4 axial; S8 on C7 equatorial; C13 on C12 equatorial; C16 on C17 equatorial; C7 on C12 equatorial; C4 on C17 equatorial, 0.46
- 3: C1-N2-C4-C5 -68°; C6-C7-S8-N9 63°; C7-S8-N9-H30 -120°, 1.30
- 4: C1-N2-C4-C5 -66°; C6-C7-S8-N9 173°; C7-S8-N9-H30 121°, 1.76
- 5: C1-N2-C4-C5 174°; C6-C7-S8-N9 150°; C7-S8-N9-H30 113°; N2 on C4 axial; S8 on C7 equatorial; C13 on C12 equatorial; C16 on C17 equatorial; C7 on C12 equatorial; C4 on C17 equatorial, 2.10

**C=C/C=C/[C@@H]1C[C@@H]1C(=O)OC**

- 1: C1-C2-C3-C4 -179°; C3-C4-C5-C6 -148°; C6-C7-C8-O9 -20°; C7-C8-O10-C11 180°, 0.00
- 2: C1-C2-C3-C4 180°; C3-C4-C5-C6 -151°; C6-C7-C8-O9 163°; C7-C8-O10-C11 -178°, 1.81
- 3: C1-C2-C3-C4 180°; C3-C4-C5-C6 -9°; C6-C7-C8-O9 -9°; C7-C8-O10-C11 179°, 2.10
- 4: C1-C2-C3-C4 -179°; C3-C4-C5-C6 -12°; C6-C7-C8-O9 179°; C7-C8-O10-C11 -174°, 3.00
- 5: C1-C2-C3-C4 34°; C3-C4-C5-C6 -12°; C6-C7-C8-O9 -9°; C7-C8-O10-C11 179°, 5.18

**C=C/C=C/[C@@H]1C[C@H]1C(=O)OC**

- 1: C1-C2-C3-C4 -180°; C3-C4-C5-C6 -21°; C6-C7-C8-O9 31°; C7-C8-O10-C11 -180°, 0.00
- 2: C1-C2-C3-C4 -180°; C3-C4-C5-C6 91°; C6-C7-C8-O9 33°; C7-C8-O10-C11 180°, 0.33
- 3: C1-C2-C3-C4 -179°; C3-C4-C5-C6 30°; C6-C7-C8-O9 32°; C7-C8-O10-C11 -180°, 0.59
- 4: C1-C2-C3-C4 -35°; C3-C4-C5-C6 -21°; C6-C7-C8-O9 33°; C7-C8-O10-C11 -180°, 2.88
- 5: C1-C2-C3-C4 -34°; C3-C4-C5-C6 96°; C6-C7-C8-O9 34°; C7-C8-O10-C11 180°, 3.53

**C=C/C=C\[C@@H]1C[C@H]1C(=O)OC**

- 1: C1-C2-C3-C4 179°; C3-C4-C5-C6 150°; C6-C7-C8-O9 31°; C7-C8-O10-C11 -179°, 0.00
- 2: C1-C2-C3-C4 180°; C3-C4-C5-C6 -54°; C6-C7-C8-O9 33°; C7-C8-O10-C11 -180°, 0.09
- 3: C1-C2-C3-C4 -40°; C3-C4-C5-C6 -163°; C6-C7-C8-O9 29°; C7-C8-O10-C11 -179°, 1.20
- 4: C1-C2-C3-C4 180°; C3-C4-C5-C6 35°; C6-C7-C8-O9 32°; C7-C8-O10-C11 -180°, 1.60
- 5: C1-C2-C3-C4 27°; C3-C4-C5-C6 132°; C6-C7-C8-O9 38°; C7-C8-O10-C11 -180°, 2.50